**Electron affinities of radicals, calculated (isolated molecules, 298.15 K, from a machine-learned potential, ±2 kJ/mol)**

radical	anion	electron affinity (kJ/mol)
CC(C)(C)C1[CH]C(=O)N(C(=O)O)CC1	CC(C)(C)C1[CH-]C(=O)N(C(=O)O)CC1	254
CC(C)(C)C1CCN(C([O])=O)C(=O)C1	CC(C)(C)C1CCN(C(=O)[O-])C(=O)C1	340